# Proton affinities, calculated (gas phase, 298.15 K, machine-learned potential, ±2 kJ/mol)

## CC(C)CC=CC(=O)N=[N+]=[N-]

ion formed	atom	proton affinity (kJ/mol)
CC(C)CC=CC(=[OH+])N=[N+]=[N-]	O	845.2

## CC(C)CC=CC(=O)O

ion formed	atom	proton affinity (kJ/mol)
CC(C)CC=CC(O)=[OH+]	O	832.1

## CC(C)CC=CCC#N

ion formed	atom	proton affinity (kJ/mol)
CC(C)CC=CCC#[NH+]	N	802.9

## CC(C)CC=CCC(=O)O

ion formed	atom	proton affinity (kJ/mol)
CC(C)CC=CCC(O)=[OH+]	O	826.9